Tautomers (computed, isolated molecules, 298.15 K, ±0.02 eV)

| tautomer A | tautomer B | ΔH (A to B) (eV) | ΔG (A to B) (eV) | B at equilibrium (%) |
| --- | --- | --- | --- | --- |
| CC(=O)NN1CCC(C#N)C=C1O | CC(=O)NN1CCC(C#N)CC1=O | -0.925 | -0.944 | >99 |
| CC(O)=NN1CCC(C#N)C=C1O | CC(=O)NN1CCC(C#N)CC1=O | -1.147 | -1.182 | >99 |
| C=C(O)NN1CCC(C#N)CC1=O | CC(=O)NN1CCC(C#N)CC1=O | -1.020 | -1.037 | >99 |
| CC(O)=NN1CCC(C#N)CC1=O | CC(=O)NN1CCC(C#N)CC1=O | -0.259 | -0.310 | >99 |
| C=C(O)c1cccc(S(=O)(=O)NCCC)c1 | CCCNS(=O)(=O)c1cccc(C(C)=O)c1 | -0.512 | -0.526 | >99 |
| C=C(O)Nc1ccc(N(C)C)s1 | CC(=O)Nc1ccc(N(C)C)s1 | -1.017 | -1.028 | >99 |
| C=C(O)N=C1CC=C(N(C)C)S1 | CC(=O)Nc1ccc(N(C)C)s1 | -1.192 | -1.227 | >99 |
| CC(O)=Nc1ccc(N(C)C)s1 | CC(=O)Nc1ccc(N(C)C)s1 | -0.424 | -0.447 | >99 |
| CC(=O)N=C1CC=C(N(C)C)S1 | CC(=O)Nc1ccc(N(C)C)s1 | -0.402 | -0.430 | >99 |
| C#CC1=NC(=C(O)O)C=C1 | C#Cc1ccc(C(=O)O)[nH]1 | -1.114 | -1.124 | >99 |
| C#CC1=NC(C(=O)O)C=C1 | C#Cc1ccc(C(=O)O)[nH]1 | -0.993 | -0.988 | >99 |
| N#CCN=C(O)C1=CC=CC(=O)C1 | N#CCNC(=O)c1cccc(O)c1 | -1.298 | -1.274 | >99 |
| N#CCNC(=O)C1=CC=CC(=O)C1 | N#CCNC(=O)c1cccc(O)c1 | -0.809 | -0.780 | >99 |
| N#CCN=C(O)c1cccc(O)c1 | N#CCNC(=O)c1cccc(O)c1 | -0.546 | -0.567 | >99 |
| COc1ccc2[nH]c(Br)nc2c1 | COc1ccc2nc(Br)[nH]c2c1 | 0.003 | 0.003 | 47 |
| CCCNC(O)=NC=CO | CCCNC(=O)NCC=O | -0.822 | -0.828 | >99 |
| CCCN=C(O)NC=CO | CCCNC(=O)NCC=O | -1.045 | -1.002 | >99 |
| CCCNC(O)=NCC=O | CCCNC(=O)NCC=O | -0.710 | -0.737 | >99 |
| CCCNC(=O)NC=CO | CCCNC(=O)NCC=O | -0.201 | -0.226 | >99 |
| FCOc1cc[nH]n1 | FCOc1ccn[nH]1 | 0.121 | 0.121 | <1 |